Relaxed molecules, computed positions (Å). Atoms in no particular order

atom x y z
H1 -3.866 0.571 1.066
C2 -1.402 0.530 0.108
C3 1.392 -1.695 0.948
C4 2.338 -2.254 -1.304
H5 -2.017 -0.346 -0.079
H6 -0.269 -1.403 -1.200
C7 1.719 -1.162 -0.441
C8 -3.307 1.474 1.274
H9 2.598 -1.881 -2.291
C10 -2.040 1.613 0.855
C11 -1.250 2.856 1.136
O12 0.857 -0.142 -2.406
H13 -0.357 2.627 1.719
H14 2.285 -2.109 1.415
H15 0.506 1.391 -0.172
H16 3.238 -2.647 -0.830
H17 2.433 -0.337 -0.351
H18 1.636 -3.082 -1.425
C19 -0.140 0.534 -0.338
H20 0.104 0.313 -2.788
C21 0.470 -0.595 -1.106
H22 -1.849 3.574 1.690
H23 0.650 -2.493 0.885
H24 -3.805 2.255 1.830
H25 0.994 -0.919 1.600
H26 -0.919 3.324 0.209

Bonds of each atom but hydrogen, with their lengths:
C2: H5 1.087, C10 1.462, C19 1.338
C3: C7 1.523, H14 1.089, H23 1.091, H25 1.089
C4: C7 1.523, H9 1.087, H16 1.090, H18 1.092
C7: C3 1.523, C4 1.523, H17 1.095, C21 1.524
C8: H1 1.082, C10 1.342, H24 1.080
C10: C2 1.462, C8 1.342, C11 1.499
C11: C10 1.499, H13 1.091, H22 1.087, H26 1.090
O12: H20 0.959, C21 1.430
C19: C2 1.338, H15 1.086, C21 1.496
C21: H6 1.099, C7 1.524, O12 1.430, C19 1.496

Double bonds: C2=C19, C8=C10

SMILES: C=C(C)/C=C/[C@@H](O)C(C)C

Atoms in the order of the SMILES: C8, C10, C11, C2, C19, C21, O12, C7, C3, C4


atom x y z
H1 1.811 0.427 -1.637
O2 0.140 -0.871 1.096
O3 0.885 1.464 0.569
P4 -0.224 0.661 1.313
H5 0.988 1.498 -2.784
O6 -1.618 0.950 0.998
H7 1.467 2.809 -0.823
H8 -2.201 -0.571 0.393
C9 0.713 2.031 -0.752
H10 1.080 1.011 2.982
H11 -0.150 -3.934 1.099
P12 -0.649 -2.037 0.318
O13 -0.693 -3.193 1.382
C14 0.892 0.987 -1.820
O15 -2.111 -1.543 0.244
H16 -0.284 2.465 -0.815
O17 0.030 -2.425 -0.914
O18 0.141 0.900 2.816
O19 -0.240 0.150 -1.814
H20 0.024 -0.779 -1.850

Bonds of each atom but hydrogen, with their lengths:
O2: P4 1.590, P12 1.609
O3: P4 1.558, C9 1.448
P4: O2 1.590, O3 1.558, O6 1.458, O18 1.565
O6: P4 1.458
C9: O3 1.448, H7 1.086, C14 1.504, H16 1.089
P12: O2 1.609, O13 1.572, O15 1.545, O17 1.459
O13: H11 0.961, P12 1.572
C14: H1 1.092, H5 1.095, C9 1.504, O19 1.408
O15: H8 0.987, P12 1.545
O17: P12 1.459
O18: P4 1.565, H10 0.960
O19: C14 1.408, H20 0.966

Double bonds: P4=O6, P12=O17

SMILES: O=P(O)(O)O[P@@](=O)(O)OCCO

Atoms in the order of the SMILES: O17, P12, O13, O15, O2, P4, O6, O18, O3, C9, C14, O19


atom x y z
C1 1.014 -1.722 -1.640
F2 2.506 1.676 0.078
C3 -0.629 -0.181 -0.094
N4 -1.132 0.537 2.169
H5 2.524 -0.216 -1.322
N6 -1.103 -1.330 -0.583
C7 1.163 1.554 0.234
H8 0.921 1.668 1.288
H9 -0.712 -2.999 -1.714
H10 1.626 -2.363 -2.257
C11 -1.577 0.606 0.771
C12 1.511 -0.532 -1.125
H13 -1.573 1.653 0.470
C14 -0.291 -2.076 -1.339
F15 0.597 2.598 -0.444
H16 -1.201 -0.418 2.495
C17 0.681 0.253 -0.339
H18 -2.577 0.203 0.600
H19 -1.749 1.088 2.753

Bonds of each atom but hydrogen, with their lengths:
C1: H10 1.080, C12 1.389, C14 1.385
F2: C7 1.358
C3: N6 1.336, C11 1.505, C17 1.402
N4: C11 1.469, H16 1.011, H19 1.013
N6: C3 1.336, C14 1.337
C7: F2 1.358, H8 1.087, F15 1.367, C17 1.501
C11: C3 1.505, N4 1.469, H13 1.089, H18 1.092
C12: C1 1.389, H5 1.079, C17 1.387
C14: C1 1.385, N6 1.337, H9 1.082
F15: C7 1.367
C17: C3 1.402, C7 1.501, C12 1.387

Aromatic bonds: C1:C12, C1:C14, C3:N6, C3:C17, N6:C14, C12:C17

SMILES: NCc1ncccc1C(F)F

Atoms in the order of the SMILES: N4, C11, C3, N6, C14, C1, C12, C17, C7, F15, F2


atom x y z
C1 -0.069 0.198 0.727
O2 0.484 -1.700 -1.908
C3 0.315 -0.980 -0.969
H4 0.740 1.190 -1.109
N5 -1.883 2.081 0.906
H6 0.403 0.064 1.698
N7 -0.532 -1.040 0.113
C8 0.923 0.338 -0.462
H9 -1.268 -1.677 0.366
C10 -1.084 1.250 0.825
H11 1.972 0.275 -0.189

Bonds of each atom but hydrogen, with their lengths:
C1: H6 1.088, N7 1.457, C8 1.555, C10 1.465
O2: C3 1.195
C3: O2 1.195, N7 1.375, C8 1.537
N5: C10 1.156
N7: C1 1.457, C3 1.375, H9 1.006
C8: C1 1.555, C3 1.537, H4 1.085, H11 1.086
C10: C1 1.465, N5 1.156

Double bond: O2=C3
Triple bond: N5#C10

SMILES: N#C[C@@H]1CC(=O)N1

Atoms in the order of the SMILES: N5, C10, C1, C8, C3, O2, N7


atom x y z
O1 -0.841 0.755 -0.977
H2 1.268 2.198 1.788
N3 1.612 3.699 0.388
H4 -2.491 -4.253 0.848
O5 2.438 4.327 1.028
S6 -2.373 -2.320 -0.625
H7 0.103 -4.136 1.242
O8 -0.311 2.280 0.451
C9 0.127 -2.382 -0.108
H10 0.481 -0.456 -2.018
H11 0.152 3.612 1.879
O12 1.208 0.670 -0.019
C13 -0.794 -1.674 -0.832
C14 -0.453 -3.457 0.615
H15 -1.220 -0.446 -2.538
C16 -1.804 -3.540 0.426
C17 0.649 2.896 1.235
C18 0.129 1.166 -0.183
C19 -0.552 -0.479 -1.683
H20 1.175 -2.125 -0.094
O21 1.500 3.663 -0.818

Bonds of each atom but hydrogen, with their lengths:
O1: C18 1.319, C19 1.451
N3: O5 1.219, C17 1.513, O21 1.212
O5: N3 1.219
S6: C13 1.719, C16 1.708
O8: C17 1.384, C18 1.355
C9: C13 1.369, C14 1.419, H20 1.079
O12: C18 1.199
C13: S6 1.719, C9 1.369, C19 1.487
C14: H7 1.079, C9 1.419, C16 1.367
C16: H4 1.076, S6 1.708, C14 1.367
C17: H2 1.085, N3 1.513, O8 1.384, H11 1.084
C18: O1 1.319, O8 1.355, O12 1.199
C19: O1 1.451, H10 1.086, C13 1.487, H15 1.086
O21: N3 1.212

Double bonds: N3=O5, O12=C18
Aromatic bonds: S6:C13, S6:C16, C9:C13, C9:C14, C14:C16

SMILES: O=C(OCc1cccs1)OC[N+](=O)[O-]

Atoms in the order of the SMILES: O12, C18, O1, C19, C13, C9, C14, C16, S6, O8, C17, N3, O5, O21


atom x y z
H1 -0.521 -2.347 0.839
C2 -1.072 -1.319 2.632
C3 -1.271 -0.386 0.404
C4 -1.945 0.915 2.334
H5 -0.068 1.397 -1.335
C6 -1.750 -0.015 4.593
C7 -1.586 -0.140 3.175
C8 1.439 -0.099 -1.016
H9 -1.987 -0.169 -1.587
H10 1.432 0.008 0.071
C11 2.615 0.705 -1.576
H12 -0.798 -2.134 3.287
H13 2.469 1.765 -1.364
H14 2.995 0.215 -5.254
H15 -2.348 1.823 2.759
H16 3.538 0.408 -1.078
H17 1.595 -1.159 -1.232
C18 -0.918 -1.432 1.258
H19 -0.915 -1.537 -1.353
H20 0.136 0.285 -2.677
C21 -1.785 0.787 0.964
C22 0.102 0.346 -1.588
C23 -1.075 -0.492 -1.082
N24 -1.880 0.087 5.740
C25 2.778 0.526 -3.019
H26 -2.069 1.605 0.316
C27 2.888 0.357 -4.207

Bonds of each atom but hydrogen, with their lengths:
C2: C7 1.396, H12 1.081, C18 1.387
C3: C18 1.396, C21 1.398, C23 1.503
C4: C7 1.396, H15 1.081, C21 1.385
C6: C7 1.433, N24 1.159
C7: C2 1.396, C4 1.396, C6 1.433
C8: H10 1.092, C11 1.531, H17 1.093, C22 1.521
C11: C8 1.531, H13 1.091, H16 1.090, C25 1.463
C18: H1 1.082, C2 1.387, C3 1.396
C21: C3 1.398, C4 1.385, H26 1.082
C22: H5 1.094, C8 1.521, H20 1.091, C23 1.531
C23: C3 1.503, H9 1.091, H19 1.091, C22 1.531
N24: C6 1.159
C25: C11 1.463, C27 1.205
C27: H14 1.062, C25 1.205

Triple bonds: C6#N24, C25#C27
Aromatic bonds: C2:C7, C2:C18, C3:C18, C3:C21, C4:C7, C4:C21

SMILES: C#CCCCCc1ccc(C#N)cc1

Atoms in the order of the SMILES: C27, C25, C11, C8, C22, C23, C3, C21, C4, C7, C6, N24, C2, C18